Calculated positions (Å), relaxed positions (Å), forces (eV/Å, ±0.009) and work on the way back, half of force times distance (eV), distorted molecules. Atoms in the order of the SMILES, hydrogens last

COC(=O)/C=N/CCC#N:

18
positions, relaxed positions, forces, work
C -3.353 1.030 -0.466 -3.353 1.030 -0.466 -0.019 0.003 -0.017 0.000
O -2.028 0.487 -0.468 -2.028 0.487 -0.468 0.035 -0.020 0.009 0.000
C -1.652 -0.031 0.696 -1.652 -0.031 0.696 -0.012 0.019 -0.047 0.000
O -2.333 -0.065 1.691 -2.333 -0.065 1.691 -0.002 -0.013 0.033 0.000
C -0.267 -0.596 0.684 -0.267 -0.596 0.684 0.004 0.000 0.038 0.000
N 0.420 -0.670 -0.376 0.420 -0.670 -0.376 0.077 0.027 -0.051 0.000
C 1.751 -1.230 -0.254 1.751 -1.230 -0.254 -0.426 -0.730 -0.147 0.000
C 2.778 -0.165 -0.642 2.778 -0.165 -0.642 0.094 -9.242 -8.069 0.000
C 2.780 0.770 0.158 2.775 0.941 0.314 -0.192 19.627 17.317 3.029
N 2.748 1.793 1.096 2.748 1.793 1.096 0.261 -9.077 -8.294 0.000
H -3.435 1.821 0.274 -3.435 1.821 0.274 0.004 0.005 0.004 0.000
H -3.507 1.417 -1.465 -3.507 1.417 -1.465 0.000 0.003 0.005 0.000
H -4.077 0.251 -0.238 -4.077 0.251 -0.238 -0.003 -0.002 0.005 0.000
H 0.072 -0.944 1.662 0.072 -0.944 1.662 0.004 0.010 -0.007 0.000
H 1.961 -1.606 0.753 1.961 -1.606 0.753 0.059 0.076 -0.011 0.000
H 1.832 -2.054 -0.961 1.832 -2.054 -0.961 -0.023 -0.003 0.020 0.000
H 3.774 -0.601 -0.670 3.774 -0.601 -0.670 0.168 -0.401 -0.314 0.000
H 2.543 0.225 -1.631 2.543 0.225 -1.631 -0.031 -0.281 -0.472 0.000

Sum of the work: 3.029 eV. Energy above the relaxed shape: 3.182 eV

N#CC[C@@](N)(C#N)CC(F)F:

18
positions, relaxed positions, forces, work
N -2.288 0.070 -2.821 -2.288 0.038 -2.814 1.570 -0.464 1.067 0.011
C -1.310 -0.112 -2.197 -1.304 -0.080 -2.221 -2.091 0.791 -1.497 0.024
C -0.108 -0.171 -1.403 -0.090 -0.186 -1.412 0.420 -0.893 0.441 0.008
C -0.444 -0.293 0.100 -0.434 -0.272 0.087 1.525 0.905 -0.281 0.019
N -1.148 0.910 0.460 -1.176 0.922 0.463 -0.968 0.258 0.863 0.016
C -1.181 -1.531 0.302 -1.208 -1.517 0.319 -0.962 -1.137 0.560 0.010
N -1.806 -2.485 0.529 -1.814 -2.479 0.536 0.464 0.577 -0.207 -0.001
C 0.869 -0.371 0.964 0.829 -0.371 0.956 -2.171 1.256 -0.346 0.045
C 1.772 0.806 0.887 1.741 0.829 0.876 -2.950 2.133 -1.252 0.077
F 2.656 0.769 1.825 2.666 0.734 1.863 2.123 -0.342 1.979 0.054
F 2.396 0.836 -0.302 2.425 0.827 -0.304 0.773 -0.150 -0.939 0.013
H 0.472 -1.034 -1.715 0.474 -1.066 -1.719 0.101 -0.117 -0.024 0.002
H 0.499 0.699 -1.569 0.522 0.695 -1.587 0.100 0.457 -0.083 0.001
H -1.506 0.839 1.417 -1.495 0.850 1.421 0.280 0.068 -0.354 0.001
H -1.980 1.050 -0.111 -2.001 1.025 -0.118 0.212 -0.105 -0.084 -0.001
H 0.574 -0.480 1.982 0.518 -0.473 1.995 -0.318 -0.083 0.854 0.014
H 1.369 -1.221 0.695 1.404 -1.259 0.695 1.508 -2.246 -0.674 0.069
H 1.212 1.779 0.964 1.230 1.784 0.965 0.382 -0.909 -0.022 0.001

Sum of the work: 0.365 eV. Energy above the relaxed shape: 0.357 eV

CC(=O)O[C@@H]1COC(=O)[C@H]1CC#N:

22
positions, relaxed positions, forces, work
C 3.156 1.301 -0.794 3.130 1.315 -0.844 -1.996 0.321 -7.944 0.227
C 1.631 1.323 -0.501 1.660 1.220 -0.584 20.375 -14.468 11.191 0.576
O 0.918 1.812 -1.043 0.803 1.891 -1.100 -19.530 13.638 -13.229 2.039
O 1.412 0.232 0.366 1.385 0.254 0.321 -0.510 0.968 0.869 -0.002
C 0.039 0.163 0.745 -0.008 0.115 0.635 0.314 -1.644 -1.281 0.103
C -0.091 -0.792 1.884 -0.118 -0.877 1.785 4.203 -3.119 -3.126 0.231
O -0.334 -2.152 1.250 -0.399 -2.157 1.201 -0.919 1.961 -1.610 0.064
C -0.923 -1.907 -0.113 -0.862 -2.021 -0.059 1.275 -13.091 3.466 0.879
O -1.241 -2.996 -0.713 -1.278 -2.935 -0.707 0.692 5.716 1.826 0.167
C -0.725 -0.619 -0.354 -0.761 -0.568 -0.501 -0.559 7.957 -6.115 0.662
C -2.099 -0.027 -0.773 -2.141 0.024 -0.794 -1.530 2.753 -0.298 0.105
C -2.924 0.148 0.422 -2.944 0.145 0.424 -0.878 -0.130 0.566 0.010
N -3.564 0.244 1.388 -3.519 0.237 1.422 0.473 0.032 -0.479 0.002
H 3.473 2.186 -1.556 3.324 2.146 -1.511 -1.063 -1.841 1.966 0.160
H 3.501 0.353 -1.385 3.475 0.386 -1.296 -0.961 1.484 1.548 0.106
H 3.599 1.423 0.040 3.665 1.444 0.094 3.728 0.504 5.657 0.281
H -0.365 1.140 0.949 -0.413 1.092 0.886 -0.216 0.319 -0.074 0.000
H 0.860 -0.881 2.426 0.812 -0.953 2.338 -0.656 0.101 0.098 0.008
H -0.906 -0.636 2.389 -0.938 -0.617 2.451 -4.124 1.132 3.358 0.181
H -0.349 -0.525 -1.464 -0.187 -0.535 -1.424 0.649 -0.273 2.210 0.098
H -2.122 1.039 -1.291 -2.022 1.013 -1.234 0.832 -2.050 1.074 0.099
H -2.650 -0.645 -1.492 -2.666 -0.616 -1.503 0.404 -0.270 0.329 -0.009

Sum of the work: 5.986 eV. Energy above the relaxed shape: 5.586 eV

CC(C)(C)[C@@H](O)Cc1ccc(C#N)cc1:

32
positions, relaxed positions, forces, work
C 2.574 -1.333 1.157 2.539 -1.328 1.186 -1.554 0.731 0.567 0.037
C 1.961 0.135 1.362 1.960 0.078 1.338 1.070 -2.355 -0.707 0.075
C 2.898 1.115 0.678 2.881 1.094 0.664 -1.019 -0.535 -0.654 0.019
C 1.873 0.432 2.842 1.856 0.404 2.829 0.261 -2.575 0.518 0.030
C 0.574 0.124 0.747 0.545 0.122 0.741 -1.239 0.141 0.920 0.015
O 0.017 1.427 1.001 0.020 1.421 0.985 -0.780 -0.184 -0.460 0.003
C 0.496 -0.192 -0.733 0.470 -0.202 -0.756 -0.549 -0.557 -0.166 0.012
C -0.954 -0.205 -1.191 -0.955 -0.200 -1.232 0.379 0.702 -0.842 0.019
C -1.511 0.920 -1.814 -1.520 0.941 -1.803 0.748 0.150 0.804 0.003
C -2.838 0.968 -2.178 -2.855 0.962 -2.186 -0.793 0.004 -0.387 0.008
C -3.645 -0.147 -1.998 -3.644 -0.173 -2.000 0.836 -1.010 0.710 0.013
C -5.017 -0.157 -2.362 -5.024 -0.160 -2.391 0.682 0.131 0.092 -0.004
N -6.124 -0.173 -2.668 -6.140 -0.150 -2.704 -1.075 -0.019 -0.271 0.013
C -3.074 -1.312 -1.418 -3.092 -1.324 -1.434 -2.044 -0.294 -0.935 0.028
C -1.761 -1.329 -1.075 -1.759 -1.329 -1.054 1.406 -0.893 1.322 0.015
H 3.492 -1.387 1.721 3.483 -1.396 1.726 0.373 -0.114 0.005 -0.001
H 1.858 -2.075 1.592 1.864 -2.080 1.600 0.589 0.441 -0.374 -0.001
H 2.739 -1.571 0.101 2.738 -1.581 0.145 0.092 0.103 0.325 0.007
H 2.449 2.085 0.721 2.453 2.093 0.710 0.078 0.767 -0.006 0.003
H 3.843 1.082 1.150 3.845 1.109 1.173 1.001 0.219 0.624 0.011
H 3.064 0.839 -0.364 3.065 0.840 -0.381 -0.075 0.070 -0.021 0.000
H 1.471 1.373 2.961 1.474 1.410 2.983 -0.686 2.128 0.510 0.044
H 1.175 -0.287 3.357 1.187 -0.297 3.333 0.666 0.557 -0.492 0.007
H 2.858 0.347 3.336 2.838 0.327 3.296 -0.440 0.135 -0.294 0.009
H -0.070 -0.632 1.287 -0.057 -0.622 1.281 0.698 0.503 -0.301 0.008
H -0.903 1.437 0.660 -0.895 1.434 0.690 0.894 -0.028 0.335 0.009
H 1.071 0.567 -1.263 1.046 0.542 -1.305 -0.058 -0.216 -0.219 0.008
H 0.892 -1.206 -0.904 0.911 -1.181 -0.938 0.113 0.495 -0.054 0.008
H -0.886 1.794 -1.903 -0.907 1.819 -1.951 -0.006 0.143 -0.221 0.007
H -3.295 1.838 -2.624 -3.288 1.848 -2.627 0.215 0.202 -0.012 0.002
H -3.705 -2.220 -1.332 -3.708 -2.201 -1.299 0.535 0.771 0.061 0.008
H -1.326 -2.224 -0.602 -1.331 -2.222 -0.619 -0.321 0.390 -0.379 0.004

Sum of the work: 0.419 eV. Energy above the relaxed shape: 0.422 eV

FC(F)/C=C/C=N/c1ccc(C(F)(F)F)cc1:

25
positions, relaxed positions, forces, work
F -3.722 -4.396 2.107 -3.737 -4.352 2.210 -6.052 0.209 6.404 0.380
C -2.917 -4.442 1.218 -2.904 -4.419 1.139 3.560 2.089 -7.017 0.324
F -3.657 -4.976 0.053 -3.617 -4.973 0.123 1.689 0.615 1.596 0.091
C -2.484 -2.927 0.819 -2.460 -3.052 0.757 4.139 -6.937 2.040 0.420
C -1.157 -2.697 0.789 -1.170 -2.706 0.731 -1.779 0.844 -2.249 0.073
C -0.746 -1.449 0.180 -0.737 -1.367 0.357 2.882 4.235 3.298 0.478
N 0.568 -1.047 0.425 0.502 -1.066 0.354 -4.535 -1.272 -2.066 0.235
C 0.833 0.294 -0.016 0.856 0.249 -0.018 -0.309 -6.330 -5.097 0.144
C 0.943 1.161 0.946 1.007 1.230 0.959 0.244 3.508 5.599 0.165
C 1.300 2.400 0.563 1.391 2.513 0.597 1.139 5.664 0.157 0.375
C 1.644 2.835 -0.754 1.635 2.816 -0.738 -1.670 -3.139 4.113 0.070
C 2.119 4.122 -1.093 2.094 4.189 -1.120 -3.505 2.594 1.518 0.110
F 3.340 4.244 -0.961 3.431 4.300 -1.077 6.314 -0.184 -0.497 0.311
F 1.675 5.175 -0.362 1.604 5.126 -0.298 -1.408 0.022 1.469 0.096
F 1.693 4.419 -2.263 1.720 4.513 -2.362 -0.159 0.589 -3.701 0.209
C 1.586 1.881 -1.664 1.499 1.834 -1.713 -1.410 -5.981 -4.650 0.316
C 1.095 0.462 -1.458 1.112 0.550 -1.355 1.055 6.365 6.132 0.605
H -2.132 -5.116 1.536 -2.081 -5.089 1.385 0.699 -0.229 -0.990 0.089
H -3.237 -2.403 0.483 -3.246 -2.353 0.498 -3.553 3.180 -1.433 0.085
H -0.446 -3.488 0.839 -0.390 -3.411 0.992 0.473 -0.318 0.688 0.054
H -1.589 -0.539 0.136 -1.511 -0.644 0.085 2.068 -2.523 -0.684 0.231
H 0.790 1.056 2.136 0.820 0.982 1.994 0.148 -0.513 -3.225 0.250
H 1.345 3.306 1.241 1.493 3.280 1.353 -0.157 -1.580 -0.114 0.003
H 1.802 2.015 -2.726 1.686 2.073 -2.749 0.189 0.604 0.346 0.003
H 1.003 -0.302 -2.132 1.006 -0.221 -2.104 -0.061 -1.511 -1.634 -0.084

Sum of the work: 5.032 eV. Energy above the relaxed shape: 5.036 eV